Conformers (computed, isolated molecules, atoms numbered as in the SMILES, hydrogens last, ±0.1 kcal/mol):

C=C[C@@H](O/C=C/CCO)c1ccc([N+](=O)[O-])cc1:

conformer  shape                                                                                      relative energy (kcal/mol)
1          C1-C2-C3-O4 125°; C2-C3-O4-C5 -166°; C3-O4-C5-C6 -3°; C5-C6-C7-C8 -108°; C6-C7-C8-O9 64°   0.00
2          C1-C2-C3-O4 -131°; C2-C3-O4-C5 -165°; C3-O4-C5-C6 0°; C5-C6-C7-C8 122°; C6-C7-C8-O9 62°    0.54
3          C1-C2-C3-O4 132°; C2-C3-O4-C5 -76°; C3-O4-C5-C6 1°; C5-C6-C7-C8 109°; C6-C7-C8-O9 -64°     0.72
4          C1-C2-C3-O4 125°; C2-C3-O4-C5 -170°; C3-O4-C5-C6 2°; C5-C6-C7-C8 108°; C6-C7-C8-O9 57°     0.73
5          C1-C2-C3-O4 124°; C2-C3-O4-C5 -172°; C3-O4-C5-C6 175°; C5-C6-C7-C8 107°; C6-C7-C8-O9 -63°  1.33

C=C[C@@H](O/C=C\CCO)c1ccc([N+](=O)[O-])cc1:

conformer  shape                                                                                        relative energy (kcal/mol)
1          C1-C2-C3-O4 124°; C2-C3-O4-C5 -171°; C3-O4-C5-C6 -160°; C5-C6-C7-C8 111°; C6-C7-C8-O9 -61°   0.00
2          C1-C2-C3-O4 -125°; C2-C3-O4-C5 -169°; C3-O4-C5-C6 -167°; C5-C6-C7-C8 -8°; C6-C7-C8-O9 69°    1.44
3          C1-C2-C3-O4 -5°; C2-C3-O4-C5 -77°; C3-O4-C5-C6 167°; C5-C6-C7-C8 -2°; C6-C7-C8-O9 70°        1.59
4          C1-C2-C3-O4 124°; C2-C3-O4-C5 -172°; C3-O4-C5-C6 -162°; C5-C6-C7-C8 132°; C6-C7-C8-O9 60°    2.60
5          C1-C2-C3-O4 124°; C2-C3-O4-C5 -171°; C3-O4-C5-C6 -167°; C5-C6-C7-C8 -119°; C6-C7-C8-O9 -61°  2.64